## Enthalpies of homolysis of OCCOC1CCNC1, computed (gas phase, 298.15 K, machine-learned potential, ±0.5 kcal/mol)

bond,radicals formed,enthalpy of homolysis (kcal/mol)
O-H,[O]CCOC1CCNC1 + [H],107.0
C-H,OCCOC1[CH]CNC1 + [H],98.1
C-H,OCCO[C]1CCNC1 + [H],96.4
C-O,[OH] + [CH2]COC1CCNC1,96.1
C-H,OC[CH]OC1CCNC1 + [H],95.3
C-H,O[CH]COC1CCNC1 + [H],95.3
N-H,OCCOC1CC[N]C1 + [H],92.3
C-H,OCCOC1C[CH]NC1 + [H],92.2
C-H,OCCOC1[CH]NCC1 + [H],90.7
C-O,[O]CCO + [CH]1CCNC1,86.1
C-O,[CH2]CO + [O]C1CCNC1,85.5
C-C,[CH2]O + [CH2]OC1CCNC1,84.6